## Computed bonds broken and formed (isolated molecules, 298.15 K, bond dissociation enthalpies in kJ/mol, ±2 kJ/mol)

COCC(C)C(=O)OC + CCl → CCOC + COC(=O)C(C)Cl
Broken: C-C in COCC(C)C(=O)OC 332.0, C-Cl in CCl 349.7
Formed: C-C in CCOC 364.9, C-Cl in COC(=O)C(C)Cl 312.9
ΔH = 681.7 - 677.8 = 3.9 kJ/mol

NC(=O)NOC(F)(F)F + O → ONOC(F)(F)F + NC=O
Broken: N-C in NC(=O)NOC(F)(F)F 333.5, O-H in O 496.4
Formed: N-O in ONOC(F)(F)F 247.0, C-H in NC=O 392.6
ΔH = 829.9 - 639.6 = 190.3 kJ/mol

C=CC(C)CC(C)=O + Cl → CC(=O)CC(C)Cl + C=C
Broken: C-C in C=CC(C)CC(C)=O 414.1, Cl-H in Cl 431.1
Formed: C-Cl in CC(=O)CC(C)Cl 355.9, C-H in C=C 462.1
ΔH = 845.2 - 818.0 = 27.2 kJ/mol